Calculated reaction enthalpies from bond strengths (gas phase, 298.15 K, bond dissociation enthalpies in kcal/mol, ±0.5 kcal/mol):

O=C(O)CC=CCCl + ammonia, N → NC(=O)O + CC=CCCl; broken C-C in O=C(O)CC=CCCl 77.4, N-H in ammonia, N 107.2; formed C-N in NC(=O)O 104.0, C-H in CC=CCCl 87.2; ΔH 184.6 - 191.2 = -6.6 kcal/mol